# Conformers of C=CCC[C@H](O)[C@@H](O)[SiH3] (computed, gas phase, atoms numbered as in the SMILES, hydrogens last, from a machine-learned potential, ±0.1 kcal/mol)

conformer	shape	relative energy (kcal/mol)
1	C1-C2-C3-C4 122°; C2-C3-C4-C5 -52°; C3-C4-C5-O6 -50°; C4-C5-O6-H18 80°; C4-C5-C7-O8 179°; hydrogen bond O8-H···O6 2.19 Å	0.00
2	C1-C2-C3-C4 -120°; C2-C3-C4-C5 63°; C3-C4-C5-O6 -74°; C4-C5-O6-H18 67°; C4-C5-C7-O8 174°; hydrogen bond O8-H···O6 2.11 Å	0.03
3	C1-C2-C3-C4 -121°; C2-C3-C4-C5 71°; C3-C4-C5-O6 -67°; C4-C5-O6-H18 49°; C4-C5-C7-O8 59°	0.45
4	C1-C2-C3-C4 -119°; C2-C3-C4-C5 -180°; C3-C4-C5-O6 -60°; C4-C5-O6-H18 -51°; C4-C5-C7-O8 176°; hydrogen bond O8-H···O6 2.16 Å	1.28
5	C1-C2-C3-C4 118°; C2-C3-C4-C5 175°; C3-C4-C5-O6 -60°; C4-C5-O6-H18 -53°; C4-C5-C7-O8 175°; hydrogen bond O8-H···O6 2.15 Å	1.35